# Acidities of C#Cc1ccc(S)s1, computed (isolated molecules, 298.15 K, from a machine-learned potential, ±0.02 eV)

ion formed: atom; deprotonation enthalpy (eV)
C#Cc1ccc([S-])s1: S; 14.258
[C-]#Cc1ccc(S)s1: C; 15.784